Distorted molecules: computed positions (pm), relaxed positions (pm), forces (nN, ±0.014) and work on the way back, half of force times distance (zJ); atoms in the order of the SMILES, hydrogens last

# C[Si](C)(C)[C@@](N)(O)Cc1ccncc1

C1: at (132.9, -280.8, 49.4); relaxed (126.9, -287.1, 45.7); force (-7.132, -6.885, -3.677); work (50)
Si2: at (67.0, -186.7, -98.0); relaxed (65.9, -183.1, -96.6); force (-1.001, 1.619, 2.237); work (5)
C3: at (202.3, -124.7, -200.4); relaxed (208.5, -119.9, -199.0); force (5.276, 1.537, 2.947); work (22)
C4: at (-45.2, -286.5, -200.4); relaxed (-52.9, -280.5, -202.5); force (-6.574, 6.752, -2.134); work (48)
C5: at (-36.9, -36.5, -25.9); relaxed (-30.0, -33.6, -25.8); force (5.480, 1.909, -0.663); work (22)
N6: at (-97.9, 36.2, -131.3); relaxed (-92.1, 38.1, -135.1); force (0.053, -3.572, -3.122); work (3)
O7: at (-119.8, -88.2, 66.6); relaxed (-125.0, -91.3, 65.5); force (-5.070, 0.176, 3.690); work (11)
C8: at (67.9, 66.6, 54.2); relaxed (64.1, 62.2, 49.8); force (-1.148, -2.279, -5.709); work (20)
C9: at (-12.4, 174.5, 111.5); relaxed (-9.3, 177.8, 111.4); force (2.802, 3.820, -2.347); work (11)
C10: at (-20.8, 299.2, 46.6); relaxed (-26.0, 298.3, 43.3); force (-0.740, -1.551, -2.542); work (7)
C11: at (-102.1, 397.9, 98.5); relaxed (-99.6, 400.4, 102.4); force (1.955, -0.835, 0.893); work (3)
N12: at (-152.3, 393.9, 218.5); relaxed (-157.3, 390.8, 222.5); force (-2.312, -3.052, 4.605); work (20)
C13: at (-141.1, 272.8, 292.2); relaxed (-140.7, 275.5, 287.5); force (4.207, 4.753, -11.291); work (34)
C14: at (-68.1, 170.3, 235.5); relaxed (-68.6, 167.7, 237.2); force (-2.056, -4.236, 5.232); work (10)
H15: at (170.4, -380.3, 5.1); relaxed (175.3, -377.8, 9.3); force (0.158, 2.364, 1.447); work (6)
H16: at (42.2, -316.9, 113.7); relaxed (43.8, -315.9, 110.0); force (2.372, 1.307, -1.652); work (6)
H17: at (195.8, -230.9, 108.4); relaxed (199.6, -233.1, 106.5); force (4.513, 2.713, 3.504); work (2)
H18: at (289.2, -79.8, -130.6); relaxed (284.2, -71.4, -137.3); force (-3.175, -1.013, -2.093); work (11)
H19: at (171.9, -47.3, -267.1); relaxed (173.5, -47.8, -272.9); force (-0.173, 0.669, -1.041); work (3)
H20: at (259.2, -203.0, -249.3); relaxed (257.0, -202.0, -252.1); force (-0.429, -0.339, -0.778); work (1)
H21: at (-141.4, -305.8, -151.4); relaxed (-142.0, -307.4, -145.6); force (0.645, -0.791, 0.465); work (2)
H22: at (-6.2, -367.4, -243.1); relaxed (-6.3, -372.7, -237.5); force (2.521, -5.771, -2.175); work (9)
H23: at (-91.0, -228.3, -297.9); relaxed (-83.9, -224.2, -290.6); force (2.397, -1.308, 3.499); work (19)
H24: at (-166.0, -23.3, -181.3); relaxed (-158.9, -21.6, -182.2); force (1.004, 0.790, 0.573); work (4)
H25: at (-143.3, 118.6, -108.4); relaxed (-142.3, 119.9, -102.3); force (-1.471, 3.078, 1.437); work (6)
H26: at (-179.2, -14.8, 101.6); relaxed (-178.2, -19.9, 102.5); force (1.623, -2.174, -0.866); work (6)
H27: at (141.6, 93.0, -29.9); relaxed (139.1, 99.3, -20.0); force (-1.504, 0.298, 2.659); work (16)
H28: at (110.9, 3.7, 127.4); relaxed (114.5, 5.4, 128.1); force (1.108, -0.744, 1.321); work (2)
H29: at (18.0, 317.3, -55.5); relaxed (18.6, 312.9, -54.1); force (0.111, -0.693, 1.247); work (2)
H30: at (-112.2, 488.9, 47.4); relaxed (-113.0, 494.7, 50.8); force (-0.398, 1.847, -1.180); work (4)
H31: at (-186.8, 274.1, 378.5); relaxed (-187.1, 269.0, 385.1); force (-3.266, -0.348, 7.013); work (25)
H32: at (-62.5, 74.5, 297.0); relaxed (-57.7, 77.6, 296.0); force (0.219, 1.956, -1.497); work (4)

Sum of the work: 391 zJ. Energy above the relaxed shape: 396 zJ

# CC(C)[C@H]1CC[C@@H](Cl)CC1

C1: at (-163.7, 82.6, -206.8); relaxed (-164.3, 80.1, -204.8); force (-0.117, -3.339, 1.002); work (5)
C2: at (-19.2, 34.9, -167.4); relaxed (-25.2, 30.7, -165.8); force (-3.399, -3.677, 1.134); work (19)
C3: at (81.1, 123.4, -233.2); relaxed (79.9, 116.7, -235.5); force (0.569, -5.296, -4.431); work (22)
C4: at (0.0, 29.3, -13.7); relaxed (-5.9, 28.2, -13.4); force (-6.047, -0.624, -1.999); work (18)
C5: at (-110.6, -63.9, 52.5); relaxed (-111.6, -58.2, 55.9); force (0.476, 4.403, 1.563); work (15)
C6: at (-90.8, -60.1, 207.9); relaxed (-92.1, -64.4, 206.9); force (-1.740, -5.569, -0.693); work (13)
C7: at (49.8, -114.8, 247.8); relaxed (47.1, -110.3, 245.9); force (-1.991, 1.589, -0.591); work (7)
Cl8: at (68.5, -288.7, 210.4); relaxed (68.5, -284.7, 203.4); force (-0.085, 0.131, -0.337); work (1)
C9: at (152.7, -29.4, 179.0); relaxed (153.4, -27.0, 176.7); force (1.167, -2.616, -3.392); work (1)
C10: at (128.8, -14.8, 22.9); relaxed (133.7, -21.0, 25.6); force (5.106, -5.956, 3.577); work (36)
H11: at (-186.7, 175.7, -161.1); relaxed (-183.3, 178.6, -161.4); force (0.060, 1.872, 0.076); work (3)
H12: at (-248.9, 16.2, -172.0); relaxed (-243.1, 12.8, -171.9); force (1.995, 0.598, -0.642); work (5)
H13: at (-168.5, 84.6, -314.8); relaxed (-172.3, 89.6, -313.1); force (-0.278, 0.608, -0.340); work (2)
H14: at (-12.2, -80.4, -199.2); relaxed (-14.2, -72.4, -201.5); force (0.298, 3.951, 0.333); work (15)
H15: at (178.9, 76.0, -218.8); relaxed (180.5, 77.4, -223.3); force (-0.021, 0.787, -0.673); work (2)
H16: at (54.5, 125.5, -343.5); relaxed (59.5, 122.3, -342.4); force (1.137, 0.210, 1.827); work (4)
H17: at (81.9, 218.7, -197.5); relaxed (78.2, 218.6, -196.0); force (-0.129, 4.272, 1.811); work (1)
H18: at (-8.9, 128.2, 24.7); relaxed (-16.9, 131.4, 22.9); force (-1.113, 1.832, 0.604); work (7)
H19: at (-210.4, -18.0, 35.5); relaxed (-211.4, -19.8, 35.6); force (0.950, -0.759, -0.207); work (0)
H20: at (-108.4, -163.3, 11.0); relaxed (-107.1, -159.4, 14.6); force (0.202, -0.573, -0.011); work (-1)
H21: at (-103.3, 40.4, 248.0); relaxed (-105.4, 35.6, 249.4); force (-0.113, -0.115, -0.002); work (0)
H22: at (-171.9, -135.8, 250.5); relaxed (-166.7, -129.3, 252.7); force (2.479, 2.938, -0.708); work (15)
H23: at (56.8, -110.4, 354.6); relaxed (60.0, -107.4, 353.8); force (0.477, 0.110, 0.876); work (1)
H24: at (150.6, 67.3, 213.3); relaxed (146.6, 74.0, 218.2); force (-0.664, 3.797, 2.203); work (19)
H25: at (254.7, -63.5, 199.7); relaxed (252.5, -65.4, 201.1); force (-0.279, -0.336, -0.360); work (0)
H26: at (209.7, 39.9, -17.1); relaxed (210.4, 43.9, -16.6); force (1.250, 1.649, -0.500); work (4)
H27: at (146.4, -116.2, -17.0); relaxed (149.3, -120.7, -16.9); force (-0.190, 0.118, -0.122); work (-1)

Sum of the work: 215 zJ. Energy above the relaxed shape: 214 zJ